Geometry (calculated, gas phase, Å, at the energy minimum):

**OCCONc1coc(O)n1, C5H8N2O4**

Rotational constants (GHz): 1.996, 0.740, 0.567

19
OCCONc1coc(O)n1
C 1.4130 1.7674 0.5873
O -1.9592 -3.0589 0.1965
H -1.8926 -2.8236 1.1274
H -0.5605 0.1736 1.4549
H -0.7048 -1.0040 -3.3585
H 0.2414 1.2858 -2.0993
C -1.4208 -2.0706 -0.4974
C -0.8096 -1.0929 -2.2956
H 1.6776 0.1569 1.9582
N -0.8831 -0.9836 -0.0607
H 2.4486 2.1113 0.6059
C 1.0927 1.0811 1.8973
H 0.7483 2.6140 0.4217
H 1.4178 1.7350 2.7081
O -0.2787 0.8369 2.1001
O -1.4452 -2.2297 -1.8176
N 0.0554 0.9509 -1.1607
C -0.4864 -0.3344 -1.2285
O 1.3460 0.8850 -0.5391

**OCCONc1nn[nH]c1CO, C5H10N4O3**

Rotational constants (GHz): 1.606, 0.642, 0.493

22
OCCONc1nn[nH]c1CO
H -2.4702 -0.3096 -1.0538
N -2.3796 2.0388 -0.4500
H 1.2545 -1.9603 -2.2945
N -1.7210 -0.2815 -0.3675
H 0.6566 1.5525 2.5480
C 0.5162 1.0070 1.6147
N -0.9561 2.9096 0.8605
N -2.0138 3.1728 0.0861
H 1.4638 -3.2771 -1.1169
H 0.2606 -0.0239 1.8710
H -0.1837 -2.0748 0.3811
C 1.2159 -2.2201 -1.2349
C -0.1711 -1.9827 -0.7062
H 2.9947 -1.4955 -0.8486
C -0.6279 1.5976 0.8636
C -1.5603 1.0619 0.0076
H -0.8628 -2.7159 -1.1304
O -0.5344 -0.6680 -1.0876
H 1.7642 0.3359 0.2919
O 1.7384 1.0761 0.9131
H -0.4970 3.6665 1.3362
O 2.1131 -1.4093 -0.4832

**OCCOc1cncc(OC(F)(F)F)c1C(F)(F)F, C9H7F6NO3**

Rotational constants (GHz): 0.726, 0.240, 0.198

26
OCCOc1cncc(OC(F)(F)F)c1C(F)(F)F
C 2.6490 2.8499 -0.9997
H -0.7342 -2.5307 1.8649
O -1.0687 -0.8183 0.7408
H -3.4675 -0.7216 0.4270
C 2.3533 -0.2244 -1.3742
C -1.4356 -2.1449 1.1215
O -3.7506 -1.5893 0.7273
O 1.8104 2.0673 -1.7211
F -1.9313 1.3289 -0.6711
H -2.8033 -1.3592 2.5594
H 3.2580 -0.0653 -1.9432
F 2.2048 3.0571 0.2367
N 2.1130 -1.4438 -0.9123
C -0.7383 1.7188 -0.2007
C 1.4871 0.8421 -1.1560
C 0.3039 0.6532 -0.4556
H 0.8357 -2.6483 0.1537
C -2.8249 -2.0284 1.6954
F -0.4599 2.8802 -0.7780
F 3.8654 2.3150 -0.8936
C 0.9952 -1.6459 -0.2140
H -3.1562 -3.0100 2.0287
C 0.0642 -0.6398 0.0381
F 2.7487 4.0032 -1.6231
H -1.4408 -2.7909 0.2418
F -0.8776 1.9450 1.1072

**OCCOc1nc(Br)no1, C4H5BrN2O3**

Rotational constants (GHz): 1.752, 0.518, 0.409

15
OCCOc1nc(Br)no1
C 0.9537 0.6629 0.3886
N 1.0763 -0.1709 -0.6061
H -2.0862 1.4460 0.8763
Br 3.2856 -1.3278 -1.9402
C 2.4398 -0.2641 -0.6872
O -0.1208 1.1415 0.9442
N 3.1228 0.4351 0.1693
H -2.8605 -0.6902 0.5103
C -1.7815 -0.6367 0.3746
H -1.3565 1.1708 -0.7253
O -1.5007 -1.3589 -0.7974
C -1.3927 0.8333 0.3096
H -1.3160 -1.0837 1.2598
H -0.5623 -1.2359 -0.9895
O 2.0989 1.0787 0.9131